Geometry and vibrations, calculated (isolated molecules, Å, at the energy minimum):

C=C[C@@H](CN)O/C=C\C#N, C7H10N2O

20
C=C[C@@H](CN)O/C=C\C#N C7H10N2O
C -1.086 1.123 -2.378
C -1.084 0.959 -1.057
C 0.148 0.667 -0.266
C 0.446 1.747 0.767
N 1.612 1.514 1.595
O -0.015 -0.547 0.496
C -0.096 -1.678 -0.215
C -0.179 -2.879 0.375
C -0.176 -3.021 1.791
N -0.166 -3.149 2.943
H -1.991 1.362 -2.917
H -0.173 1.032 -2.954
H -2.003 1.047 -0.487
H 1.007 0.543 -0.934
H -0.427 1.842 1.415
H 0.561 2.694 0.239
H 1.521 0.631 2.080
H 2.451 1.462 1.033
H -0.101 -1.583 -1.294
H -0.248 -3.767 -0.232

Frequencies (harmonic, cm-1): 23, 68, 82, 87, 126, 198, 227, 294, 305, 319, 367, 406, 485, 528, 578, 677, 726, 731, 845, 872, 934, 946, 959, 964, 1021, 1047, 1083, 1118, 1151, 1176, 1225, 1290, 1304, 1319, 1350, 1397, 1406, 1434, 1467, 1486, 1670, 1688, 1693, 2275, 3020, 3054, 3105, 3144, 3163, 3179, 3239, 3240, 3508, 3595
Zero-point energy: 428.2 kJ/mol
Entropy at 298.15 K (vibrations below 60 cm^-1 counted as 60): 437.3 J/(mol K)
Rotational constants (GHz): 1.821, 0.805, 0.599

CN[C@@H]1CC[C@H]2[C@@H]1C[C@H]1[C@@H]2[C@H](NC)CC[C@@H]1C(=O)Nc1ncco1, C18H28N4O2

52
CN[C@@H]1CC[C@H]2[C@@H]1C[C@H]1[C@@H]2[C@H](NC)CC[C@@H]1C(=O)Nc1ncco1 C18H28N4O2
C 2.285 -0.675 3.400
N 0.924 -1.189 3.352
C -0.008 -0.283 2.712
C -1.443 -0.797 2.722
C -2.166 0.205 1.826
C -1.182 0.451 0.669
C 0.231 0.094 1.226
C 0.734 -1.056 0.336
C 0.010 -0.857 -0.998
C -1.401 -0.506 -0.517
C -2.346 0.016 -1.597
N -2.762 -1.080 -2.470
C -3.738 -1.976 -1.868
C -1.676 1.094 -2.445
C -0.326 0.644 -2.991
C 0.602 0.296 -1.828
C 1.957 -0.128 -2.337
O 2.099 -0.950 -3.215
N 3.096 0.419 -1.748
C 3.185 1.233 -0.639
N 3.925 1.036 0.402
C 3.732 2.181 1.170
C 2.865 2.997 0.540
O 2.515 2.406 -0.649
H 2.927 -1.396 3.902
H 2.290 0.243 3.989
H 2.719 -0.449 2.419
H 0.912 -2.082 2.875
H 0.017 0.646 3.293
H -1.473 -1.798 2.281
H -1.850 -0.867 3.729
H -2.339 1.128 2.383
H -3.135 -0.148 1.470
H -1.231 1.486 0.329
H 0.916 0.941 1.158
H 0.421 -2.019 0.749
H 1.822 -1.084 0.253
H 0.015 -1.754 -1.619
H -1.830 -1.427 -0.108
H -3.221 0.462 -1.092
H -3.163 -0.684 -3.310
H -4.125 -2.647 -2.632
H -4.582 -1.449 -1.404
H -3.268 -2.592 -1.103
H -2.345 1.368 -3.264
H -1.541 1.995 -1.843
H 0.116 1.439 -3.594
H -0.438 -0.232 -3.629
H 0.701 1.175 -1.192
H 3.939 -0.090 -1.967
H 4.220 2.316 2.117
H 2.416 3.947 0.757

Frequencies (harmonic, cm-1): 31, 40, 46, 56, 64, 76, 86, 96, 122, 126, 165, 179, 187, 191, 224, 231, 253, 255, 280, 292, 331, 360, 387, 402, 425, 432, 446, 467, 508, 530, 540, 558, 605, 618, 625, 660, 679, 712, 723, 739, 756, 762, 795, 824, 830, 849, 872, 874, 889, 896, 910, 928, 935, 940, 950, 959, 971, 985, 1007, 1021, 1026, 1050, 1057, 1058, 1085, 1090, 1100, 1106, 1125, 1131, 1134, 1140, 1148, 1160, 1166, 1167, 1174, 1185, 1206, 1208, 1224, 1229, 1243, 1259, 1263, 1274, 1288, 1303, 1305, 1309, 1318, 1325, 1336, 1338, 1349, 1354, 1365, 1379, 1383, 1385, 1386, 1393, 1411, 1414, 1429, 1434, 1460, 1461, 1483, 1491, 1493, 1496, 1500, 1502, 1505, 1508, 1511, 1528, 1529, 1574, 1648, 1771, 2908, 2962, 2995, 3002, 3019, 3021, 3026, 3028, 3036, 3048, 3050, 3063, 3068, 3069, 3079, 3083, 3084, 3087, 3100, 3111, 3116, 3116, 3125, 3276, 3309, 3520, 3521, 3597
Zero-point energy: 1201.0 kJ/mol
Entropy at 298.15 K (vibrations below 60 cm^-1 counted as 60): 646.9 J/(mol K)
Rotational constants (GHz): 0.306, 0.226, 0.158

CN[C@@H]1CC[C@H]2[C@H]1C[C@@H]1[C@H]2[C@H](NC)CC[C@H]1C(=O)Nc1ncco1, C18H28N4O2

52
CN[C@@H]1CC[C@H]2[C@H]1C[C@@H]1[C@H]2[C@H](NC)CC[C@H]1C(=O)Nc1ncco1 C18H28N4O2
C -4.856 1.543 -1.098
N -3.546 0.923 -0.973
C -2.883 1.273 0.274
C -2.410 2.755 0.292
C -1.011 2.778 0.978
C -0.904 1.370 1.554
C -1.592 0.516 0.506
C -1.492 -0.874 1.107
C -0.043 -0.900 1.672
C 0.373 0.602 1.894
C 1.652 1.021 1.152
N 1.511 1.210 -0.299
C 2.409 2.238 -0.804
C 2.755 0.028 1.519
C 2.390 -1.418 1.119
C 0.915 -1.573 0.699
C 0.634 -3.044 0.564
O 0.146 -3.738 1.428
N 1.006 -3.659 -0.634
C 1.532 -3.129 -1.784
N 1.908 -1.925 -2.074
C 2.353 -2.032 -3.393
C 2.222 -3.302 -3.813
O 1.686 -4.033 -2.774
H -4.738 2.622 -1.191
H -5.512 1.351 -0.238
H -5.348 1.183 -1.999
H -3.654 -0.083 -1.007
H -3.550 1.102 1.138
H -3.124 3.392 0.813
H -2.344 3.107 -0.738
H -0.935 3.563 1.730
H -0.233 2.935 0.234
H -1.543 1.329 2.447
H -0.998 0.574 -0.412
H -2.216 -0.983 1.919
H -1.665 -1.690 0.403
H -0.012 -1.450 2.612
H 0.619 0.736 2.951
H 1.925 2.003 1.549
H 1.713 0.348 -0.790
H 3.460 2.098 -0.515
H 2.356 2.259 -1.892
H 2.090 3.213 -0.435
H 3.692 0.322 1.044
H 2.919 0.079 2.597
H 3.022 -1.754 0.297
H 2.573 -2.089 1.960
H 0.773 -1.134 -0.286
H 0.816 -4.648 -0.659
H 2.732 -1.180 -3.928
H 2.430 -3.834 -4.719

Frequencies (harmonic, cm-1): 16, 37, 46, 55, 64, 69, 85, 96, 101, 129, 144, 149, 180, 201, 220, 228, 245, 256, 261, 283, 306, 319, 344, 362, 382, 422, 442, 457, 503, 524, 548, 581, 593, 614, 635, 655, 701, 717, 730, 738, 757, 774, 785, 796, 816, 830, 847, 868, 880, 913, 920, 925, 930, 949, 965, 973, 986, 995, 1012, 1018, 1028, 1044, 1060, 1083, 1094, 1106, 1118, 1123, 1134, 1135, 1141, 1151, 1161, 1167, 1175, 1184, 1185, 1194, 1201, 1209, 1232, 1233, 1246, 1258, 1262, 1265, 1275, 1301, 1304, 1314, 1318, 1322, 1332, 1335, 1349, 1354, 1356, 1368, 1370, 1374, 1384, 1406, 1413, 1432, 1441, 1458, 1459, 1480, 1486, 1488, 1498, 1499, 1502, 1508, 1510, 1515, 1525, 1534, 1542, 1589, 1651, 1772, 2903, 2962, 2964, 2966, 3023, 3028, 3030, 3036, 3039, 3049, 3050, 3061, 3064, 3072, 3075, 3077, 3081, 3095, 3099, 3113, 3120, 3122, 3123, 3278, 3318, 3510, 3512, 3605
Zero-point energy: 1200.5 kJ/mol
Entropy at 298.15 K (vibrations below 60 cm^-1 counted as 60): 657.5 J/(mol K)
Rotational constants (GHz): 0.319, 0.164, 0.152

CN[C@@H]1CC[C@H]2[C@H]1C[C@H]1[C@@H]2[C@H](NC)CC[C@@H]1C(=O)Nc1ncco1, C18H28N4O2

52
CN[C@@H]1CC[C@H]2[C@H]1C[C@H]1[C@@H]2[C@H](NC)CC[C@@H]1C(=O)Nc1ncco1 C18H28N4O2
C -5.164 1.140 0.883
N -4.163 0.421 0.109
C -2.876 1.097 0.104
C -2.906 2.405 -0.737
C -1.561 2.467 -1.521
C -0.735 1.359 -0.877
C -1.780 0.302 -0.574
C -0.962 -0.800 0.075
C 0.351 -0.796 -0.760
C 0.368 0.558 -1.552
C 1.746 1.201 -1.606
N 1.758 2.233 -2.634
C 2.875 3.159 -2.518
C 2.772 0.114 -1.906
C 2.882 -0.893 -0.751
C 1.605 -0.947 0.103
C 1.542 -2.271 0.842
O 1.500 -3.337 0.273
N 1.532 -2.147 2.220
C 1.434 -3.146 3.164
N 1.290 -2.932 4.431
C 1.268 -4.217 4.968
C 1.401 -5.117 3.976
O 1.512 -4.426 2.789
H -5.408 2.075 0.381
H -4.832 1.383 1.902
H -6.073 0.547 0.946
H -4.041 -0.502 0.508
H -2.550 1.341 1.130
H -3.039 3.281 -0.105
H -3.753 2.360 -1.421
H -1.100 3.453 -1.462
H -1.724 2.239 -2.576
H -0.351 1.723 0.088
H -2.181 -0.056 -1.531
H -0.749 -0.527 1.115
H -1.436 -1.781 0.080
H 0.345 -1.633 -1.459
H 0.076 0.358 -2.589
H 1.976 1.639 -0.617
H 0.894 2.755 -2.580
H 2.755 3.960 -3.244
H 2.968 3.604 -1.518
H 3.809 2.648 -2.745
H 2.452 -0.384 -2.823
H 3.750 0.548 -2.109
H 3.725 -0.641 -0.105
H 3.068 -1.891 -1.147
H 1.616 -0.128 0.830
H 1.522 -1.224 2.619
H 1.160 -4.387 6.023
H 1.431 -6.187 3.909

Frequencies (harmonic, cm-1): 9, 15, 32, 43, 58, 61, 75, 85, 104, 118, 128, 138, 172, 189, 196, 225, 231, 254, 267, 282, 306, 318, 346, 364, 372, 415, 425, 446, 497, 530, 547, 555, 581, 593, 612, 616, 661, 723, 730, 754, 760, 763, 786, 795, 810, 855, 871, 874, 903, 915, 928, 932, 949, 958, 963, 981, 1002, 1013, 1016, 1030, 1039, 1058, 1078, 1089, 1095, 1114, 1121, 1124, 1133, 1141, 1142, 1148, 1149, 1156, 1164, 1174, 1181, 1186, 1194, 1208, 1217, 1239, 1251, 1257, 1267, 1274, 1290, 1295, 1305, 1314, 1315, 1323, 1328, 1335, 1339, 1350, 1355, 1370, 1372, 1384, 1401, 1406, 1419, 1426, 1450, 1460, 1461, 1482, 1485, 1490, 1492, 1494, 1499, 1503, 1508, 1512, 1513, 1525, 1527, 1578, 1655, 1780, 2894, 2905, 2962, 2965, 2966, 2999, 3012, 3018, 3021, 3039, 3042, 3046, 3059, 3067, 3081, 3083, 3085, 3092, 3098, 3105, 3111, 3127, 3128, 3279, 3316, 3515, 3528, 3645
Zero-point energy: 1198.1 kJ/mol
Entropy at 298.15 K (vibrations below 60 cm^-1 counted as 60): 669.2 J/(mol K)
Rotational constants (GHz): 0.280, 0.145, 0.103

Oc1nn(CS)c(C(F)(F)F)c1OC(F)(F)F, C6H4F6N2O2S

21
Oc1nn(CS)c(C(F)(F)F)c1OC(F)(F)F C6H4F6N2O2S
O 2.526 0.799 -1.618
C 1.367 0.305 -1.169
N 0.909 -0.886 -1.504
N -0.293 -0.994 -0.895
C -0.956 -2.276 -0.909
S -0.316 -3.470 0.293
C -0.583 0.100 -0.153
C -1.860 0.249 0.602
F -1.976 -0.678 1.566
F -1.945 1.440 1.170
F -2.921 0.096 -0.202
C 0.474 0.973 -0.310
O 0.584 2.258 0.158
C 1.280 2.392 1.318
F 0.717 1.718 2.318
F 1.293 3.673 1.620
F 2.530 1.959 1.204
H 2.926 0.136 -2.189
H -2.020 -2.126 -0.764
H -0.784 -2.710 -1.889
H -0.950 -2.958 1.352

Frequencies (harmonic, cm-1): 28, 42, 43, 67, 75, 101, 115, 151, 218, 229, 237, 284, 294, 315, 345, 363, 399, 432, 451, 461, 539, 554, 571, 619, 652, 655, 679, 698, 717, 733, 754, 799, 807, 893, 966, 1031, 1074, 1165, 1188, 1218, 1228, 1232, 1251, 1256, 1314, 1330, 1355, 1377, 1465, 1476, 1550, 1613, 1652, 2718, 3113, 3181, 3811
Zero-point energy: 310.3 kJ/mol
Entropy at 298.15 K (vibrations below 60 cm^-1 counted as 60): 535.2 J/(mol K)
Rotational constants (GHz): 0.597, 0.327, 0.261

N#C/C=C/C(=O)Cc1ccc(C(F)(F)F)cc1, C12H8F3NO

25
N#C/C=C/C(=O)Cc1ccc(C(F)(F)F)cc1 C12H8F3NO
N -2.660 -2.260 4.241
C -2.587 -2.278 3.084
C -2.502 -2.312 1.660
C -2.164 -1.236 0.940
C -2.106 -1.329 -0.548
O -2.287 -2.380 -1.124
C -1.782 -0.047 -1.284
C -0.381 0.403 -0.951
C 0.702 -0.412 -1.285
C 1.998 -0.026 -0.976
C 2.219 1.183 -0.322
C 3.622 1.628 -0.034
F 3.685 2.415 1.044
F 4.133 2.328 -1.058
F 4.441 0.593 0.175
C 1.151 2.002 0.019
C -0.145 1.608 -0.295
H -2.720 -3.247 1.162
H -1.937 -0.291 1.416
H -2.497 0.723 -0.987
H -1.893 -0.238 -2.350
H 0.527 -1.354 -1.789
H 2.833 -0.660 -1.235
H 1.328 2.939 0.528
H -0.976 2.248 -0.032

Frequencies (harmonic, cm-1): 7, 18, 26, 48, 78, 103, 129, 137, 174, 228, 268, 296, 323, 362, 405, 414, 417, 443, 506, 529, 562, 585, 604, 631, 647, 701, 751, 782, 829, 850, 860, 882, 898, 949, 978, 991, 996, 1018, 1038, 1091, 1113, 1136, 1181, 1208, 1209, 1220, 1226, 1294, 1304, 1329, 1338, 1354, 1359, 1450, 1475, 1559, 1630, 1662, 1668, 1756, 2276, 3056, 3124, 3181, 3181, 3190, 3194, 3212, 3213
Zero-point energy: 458.5 kJ/mol
Entropy at 298.15 K (vibrations below 60 cm^-1 counted as 60): 529.2 J/(mol K)
Rotational constants (GHz): 0.789, 0.204, 0.182